Calculated effects of one substituent (isolated molecules, 298.15 K, from a machine-learned potential, ±0.5 kcal/mol):

Bond dissociation enthalpy:

substituent: molecule | product | bond dissociation enthalpy (kcal/mol)
amino: NC1CN([N+](=O)[O-])CCO1 | NC1CN([N+](=O)[O-])C[CH]O1 + [H] | 97.4
ethyl: CCC1CN([N+](=O)[O-])CCO1 | CCC1CN([N+](=O)[O-])C[CH]O1 + [H] | 97.5
methoxy: COC1CN([N+](=O)[O-])CCO1 | COC1CN([N+](=O)[O-])C[CH]O1 + [H] | 97.6
hydroxy: O=[N+]([O-])N1CCOC(O)C1 | O=[N+]([O-])N1C[CH]OC(O)C1 + [H] | 98.1
acetamido: CC(=O)NC1CN([N+](=O)[O-])CCO1 | CC(=O)NC1CN([N+](=O)[O-])C[CH]O1 + [H] | 98.2
formyl: O=CC1CN([N+](=O)[O-])CCO1 | O=CC1CN([N+](=O)[O-])C[CH]O1 + [H] | 98.5
methyl: CC1CN([N+](=O)[O-])CCO1 | CC1CN([N+](=O)[O-])C[CH]O1 + [H] | 98.7
chloro: O=[N+]([O-])N1CCOC(Cl)C1 | O=[N+]([O-])N1C[CH]OC(Cl)C1 + [H] | 99.2

phenyl: C=NCc1ccccc1 | C=[N] + [CH2]c1ccccc1 | 60.4
methylthio: C=NCSC | C=[N] + [CH2]SC | 65.4
methoxycarbonyl: C=NCC(=O)OC | C=[N] + [CH2]C(=O)OC | 66.7
amino: C=NCN | C=[N] + [CH2]N | 68.8
cyclobutyl: C=NCC1CCC1 | C=[N] + [CH2]C1CCC1 | 72.9
isopropyl: C=NCC(C)C | C=[N] + [CH2]C(C)C | 73.8
allyl: C=CCCN=C | [CH2]CC=C + C=[N] | 73.9
aminomethyl: C=NCCN | C=[N] + [CH2]CN | 74.9

Deprotonation enthalpy:

substituent: molecule | product | deprotonation enthalpy (kcal/mol)
cyanomethyl: CS(=O)(=O)CC(N)CC#N | CS(=O)(=O)[CH-]C(N)CC#N | 355.1
hydroxy: CS(=O)(=O)CC(N)O | CS(=O)(=O)[CH-]C(N)O | 359.4
2-oxopropyl: CC(=O)CC(N)CS(C)(=O)=O | CC(=O)CC(N)[CH-]S(C)(=O)=O | 362.1
2-furyl: CS(=O)(=O)CC(N)c1ccco1 | CS(=O)(=O)[CH-]C(N)c1ccco1 | 362.7
4-methylphenyl: Cc1ccc(C(N)CS(C)(=O)=O)cc1 | Cc1ccc(C(N)[CH-]S(C)(=O)=O)cc1 | 363.6
aminomethyl: CS(=O)(=O)CC(N)CN | CS(=O)(=O)[CH-]C(N)CN | 363.9
H: CS(=O)(=O)CCN | CS(=O)(=O)[CH-]CN | 364.1
ethyl: CCC(N)CS(C)(=O)=O | CCC(N)[CH-]S(C)(=O)=O | 365.1